**Computed bond lengths and angles (gas phase, atoms numbered as in the SMILES, hydrogens last)**

**OB(O)/C=C/C=C\C=C/Oc1ccccc1**

bond: length (Å)
- O1-B2: 1.370
- B2-O3: 1.363
- B2-C4: 1.552
- C4=C5: 1.349
- C5-C6: 1.447
- C6=C7: 1.352
- C7-C8: 1.446
- C8=C9: 1.340
- C9-O10: 1.364
- O10-C11: 1.374
- C11:C12: 1.390
- C12:C13: 1.393
- C13:C14: 1.389
- C14:C15: 1.393
- C15:C16: 1.387
- C16:C11: 1.390

angle: value (degrees)
- O1-B2-O3: 117.5
- O1-B2-C4: 123.2
- O3-B2-C4: 119.2
- B2-C4-C5: 122.2
- C4-C5-C6: 123.9
- C5-C6-C7: 125.8
- C6-C7-C8: 125.7
- C7-C8-C9: 123.6
- C8-C9-O10: 121.5
- C9-O10-C11: 117.2
- O10-C11-C12: 122.5
- O10-C11-C16: 116.5
- C12-C11-C16: 120.9
- C11-C12-C13: 119.1

**C[C@@H](/C(=N/O)C1([C@@H](N)C(=O)O)CCCCC1)[C@@H]1CO[C@@H]2NCS[C@@H]12**

bond: length (Å)
- C1-C2: 1.533
- C2-C3: 1.520
- C3=N4: 1.281
- N4-O5: 1.410
- C3-C6: 1.540
- C6-C7: 1.569
- C7-N8: 1.458
- C7-C9: 1.522
- C9=O10: 1.205
- C9-O11: 1.348
- C6-C12: 1.565
- C12-C13: 1.529
- C13-C14: 1.520
- C14-C15: 1.537
- C15-C16: 1.535
- C2-C17: 1.526
- C17-C18: 1.562
- C18-O19: 1.450
- O19-C20: 1.396
- C20-N21: 1.439
- N21-C22: 1.451
- C22-S23: 1.904
- S23-C24: 1.797
- C16-C6: 1.541
- C24-C17: 1.519
- C24-C20: 1.517

angle: value (degrees)
- C1-C2-C3: 109.6
- C1-C2-C17: 109.9
- C3-C2-C17: 112.5
- C2-C3-N4: 112.7
- C2-C3-C6: 122.3
- N4-C3-C6: 124.9
- C3-N4-O5: 114.0
- C3-C6-C7: 103.9
- C3-C6-C12: 108.4
- C3-C6-C16: 110.7
- C7-C6-C12: 114.2
- C7-C6-C16: 110.2
- C12-C6-C16: 109.3
- C6-C7-N8: 109.2

**C[Si](C)(CS(C)(=O)=O)[C@@H]1N[C@@H]2CCCC[C@@H]12**

bond: length (Å)
- C1-Si2: 1.866
- Si2-C3: 1.861
- Si2-C4: 1.899
- C4-S5: 1.765
- S5-C6: 1.765
- S5=O7: 1.436
- S5=O8: 1.437
- Si2-C9: 1.877
- C9-N10: 1.518
- N10-C11: 1.486
- C11-C12: 1.505
- C12-C13: 1.543
- C13-C14: 1.541
- C14-C15: 1.542
- C15-C16: 1.507
- C16-C9: 1.551
- C16-C11: 1.516

angle: value (degrees)
- C1-Si2-C3: 110.4
- C1-Si2-C4: 106.7
- C1-Si2-C9: 107.6
- C3-Si2-C4: 113.3
- C3-Si2-C9: 111.1
- C4-Si2-C9: 107.5
- Si2-C4-S5: 120.2
- C4-S5-C6: 105.1
- C4-S5-O7: 108.1
- C4-S5-O8: 108.1
- C6-S5-O7: 107.2
- C6-S5-O8: 108.3
- O7-S5-O8: 119.2
- Si2-C9-N10: 117.2

**C[Si](C)(CS(C)(=O)=O)[C@@H]1N[C@H]2CCCC[C@H]21**

bond: length (Å)
- C1-Si2: 1.861
- Si2-C3: 1.863
- Si2-C4: 1.910
- C4-S5: 1.755
- S5-C6: 1.768
- S5=O7: 1.437
- S5=O8: 1.438
- Si2-C9: 1.867
- C9-N10: 1.501
- N10-C11: 1.482
- C11-C12: 1.517
- C12-C13: 1.535
- C13-C14: 1.543
- C14-C15: 1.528
- C15-C16: 1.522
- C16-C9: 1.553
- C16-C11: 1.547

angle: value (degrees)
- C1-Si2-C3: 111.4
- C1-Si2-C4: 110.1
- C1-Si2-C9: 112.9
- C3-Si2-C4: 105.0
- C3-Si2-C9: 110.1
- C4-Si2-C9: 106.8
- Si2-C4-S5: 113.5
- C4-S5-C6: 104.8
- C4-S5-O7: 108.4
- C4-S5-O8: 108.6
- C6-S5-O7: 107.6
- C6-S5-O8: 107.2
- O7-S5-O8: 119.2
- Si2-C9-N10: 110.9

**O=[N+]([O-])CC(=S)OCCc1ccccc1**

bond: length (Å)
- O1=N2: 1.221
- N2-O3: 1.219
- N2-C4: 1.495
- C4-C5: 1.512
- C5=S6: 1.624
- C5-O7: 1.319
- O7-C8: 1.441
- C8-C9: 1.515
- C9-C10: 1.505
- C10:C11: 1.394
- C11:C12: 1.390
- C12:C13: 1.390
- C13:C14: 1.391
- C14:C15: 1.390
- C15:C10: 1.394

angle: value (degrees)
- O1-N2-O3: 125.8
- O1-N2-C4: 117.6
- O3-N2-C4: 116.6
- N2-C4-C5: 110.6
- C4-C5-S6: 122.2
- C4-C5-O7: 110.1
- S6-C5-O7: 127.6
- C5-O7-C8: 118.8
- O7-C8-C9: 106.5
- C8-C9-C10: 112.1
- C9-C10-C11: 120.8
- C9-C10-C15: 120.3
- C11-C10-C15: 118.9
- C10-C11-C12: 120.5

**COC(Cc1ccncc1)(OC)C(C)C**

bond: length (Å)
- C1-O2: 1.417
- O2-C3: 1.416
- C3-C4: 1.535
- C4-C5: 1.503
- C5:C6: 1.394
- C6:C7: 1.388
- C7:N8: 1.337
- N8:C9: 1.334
- C9:C10: 1.390
- C3-O11: 1.413
- O11-C12: 1.419
- C3-C13: 1.538
- C13-C14: 1.525
- C13-C15: 1.527
- C10:C5: 1.391

angle: value (degrees)
- C1-O2-C3: 116.3
- O2-C3-C4: 109.6
- O2-C3-O11: 110.3
- O2-C3-C13: 103.4
- C4-C3-O11: 105.0
- C4-C3-C13: 116.1
- O11-C3-C13: 112.5
- C3-C4-C5: 117.0
- C4-C5-C6: 122.1
- C4-C5-C10: 121.0
- C6-C5-C10: 116.9
- C5-C6-C7: 119.2
- C6-C7-N8: 124.2
- C7-N8-C9: 116.3